## Calculated electron affinities of radicals (gas phase, 298.15 K, from a machine-learned potential, ±2 kJ/mol)

| radical | anion | electron affinity (kJ/mol) |
| --- | --- | --- |
| [NH]CC(C=O)Cc1cccs1 | [NH-]CC(C=O)Cc1cccs1 | 140 |
| N[CH]C(=O)OCC(N)=O | N[CH-]C(=O)OCC(N)=O | 155 |
| COCC(N)C(=O)N[CH]C(=O)O | COCC(N)C(=O)N[CH-]C(=O)O | 163 |
| NC(=O)COC(=O)[C](O)Cc1ccccc1 | NC(=O)COC(=O)[C-](O)Cc1ccccc1 | 178 |
| NC(=O)[CH]OC(=O)C(O)Cc1ccccc1 | NC(=O)[CH-]OC(=O)C(O)Cc1ccccc1 | 193 |
| O=C(O)[C]1CCN(CO)C(=O)C1 | O=C(O)[C-]1CCN(CO)C(=O)C1 | 199 |
| O=C(O)C1[CH]C(=O)N(CO)CC1 | O=C(O)C1[CH-]C(=O)N(CO)CC1 | 200 |
| COC[C](N)C(=O)NCC(=O)O | COC[C-](N)C(=O)NCC(=O)O | 204 |
| NC[C](C=O)Cc1cccs1 | NC[C-](C=O)Cc1cccs1 | 205 |
| [CH2]S(=O)(=O)c1c[nH]c(Br)n1 | [CH2-]S(=O)(=O)c1c[nH]c(Br)n1 | 227 |
| [O]CN1CCC(C(=O)O)CC1=O | O=C(O)C1CCN(C[O-])C(=O)C1 | 244 |
| C[Si](C)([CH]C#N)c1[nH]nnc1Nc1ccccc1C(N)=O | C[Si](C)([CH-]C#N)c1[nH]nnc1Nc1ccccc1C(N)=O | 266 |
| C[Si](C)(CC#N)c1[nH]nnc1[N]c1ccccc1C(N)=O | C[Si](C)(CC#N)c1[nH]nnc1[N-]c1ccccc1C(N)=O | 288 |
| C[Si](C)(CC#N)C1=C(Nc2ccccc2C(N)=O)N=N[N]1 | C[Si](C)(CC#N)c1[n-]nnc1Nc1ccccc1C(N)=O | 316 |
| [NH]C(=O)COC(=O)CN | [NH-]C(=O)COC(=O)CN | 319 |
| NC(=O)COC(=O)C([O])Cc1ccccc1 | NC(=O)COC(=O)C([O-])Cc1ccccc1 | 327 |
| [NH]C(=O)COC(=O)C(O)Cc1ccccc1 | [NH-]C(=O)COC(=O)C(O)Cc1ccccc1 | 331 |
| COCC(N)C(=O)[N]CC(=O)O | COCC(N)C(=O)[N-]CC(=O)O | 368 |
| CS(=O)(=O)C1=C[N]C(Br)=N1 | CS(=O)(=O)c1c[n-]c(Br)n1 | 373 |
| [O]C(=O)C1CCN(CO)C(=O)C1 | O=C([O-])C1CCN(CO)C(=O)C1 | 376 |
| COCC(N)C(=O)NCC([O])=O | COCC(N)C(=O)NCC(=O)[O-] | 379 |